Reaction energies, calculated (isolated molecules, 298.15 K, ±3 kJ/mol):

reaction: type | ΔH (kJ/mol) | ΔG (kJ/mol)
- CCNC(=O)c1cccc(Br)c1 + chlorine (ClCl) -> O=C(NCCCl)c1cccc(Br)c1 + hydrogen chloride (Cl): chlorination of a saturated carbon | -122 | -117
- CCNC(=O)c1cccc(Br)c1 + chlorine (ClCl) -> CCNC(=O)c1cc(Cl)cc(Br)c1 + hydrogen chloride (Cl): chlorination of the aromatic ring | -118 | -116
- CCNC(=O)c1cccc(Br)c1 + methane (C) -> CCNC=O + Cc1cccc(Br)c1: exchange of groups with methane | 33 | 19
- CCNC(=O)c1cccc(Br)c1 + nitric acid (O[N+](=O)[O-]) -> CCNC(=O)c1cc(Br)cc([N+](=O)[O-])c1 + water (O): nitration of the aromatic ring with nitric acid | -120 | -113
- CCNC(=O)c1cccc(C(C)C)c1 + chlorine (ClCl) -> CCNC(=O)c1cc(C(C)C)ccc1Cl + hydrogen chloride (Cl): chlorination of the aromatic ring | -114 | -111
- CCNC(=O)c1cccc(C(C)C)c1 + methane (C) -> ethane (CC) + CCNC(=O)c1cccc(CC)c1: exchange of groups with methane | 16 | 11
- CCNC(=O)c1cccc(C(C)C)c1 + chlorine (ClCl) -> CC(Cl)NC(=O)c1cccc(C(C)C)c1 + hydrogen chloride (Cl): chlorination of a saturated carbon | -132 | -128
- CCNC(=O)c1cccc(C(C)C)c1 + water (O) -> CC(C)c1cccc(C(=O)O)c1 + ethylamine (CCN): hydrolysis of the C(=O)-N bond | 24 | 18